A distorted molecule: computed positions (bohr) and forces (hartree/bohr, ±0.00018); atoms in the order of the SMILES, hydrogens last

CC/C=C\[C@H]1C[C@H]1c1ccc(C#N)cc1

Energy above the relaxed shape: 0.2032 hartree

Positions:
C1 -3.515 -3.541 0.732
C2 -1.139 -4.460 -1.001
C3 -1.148 -2.842 -3.195
C4 0.903 -1.328 -4.332
C5 3.339 -1.171 -3.019
C6 4.582 1.023 -3.465
C7 3.726 0.214 -0.862
C8 1.791 1.204 0.737
C9 0.074 2.843 -0.374
C10 -1.876 4.146 1.063
C11 -2.215 3.458 3.752
C12 -4.061 4.463 5.254
N13 -5.842 5.544 6.112
C14 -0.195 1.821 4.583
C15 1.476 1.100 3.257
H16 -3.103 -1.543 1.221
H17 -5.251 -3.677 -0.054
H18 -3.331 -4.671 2.617
H19 0.599 -3.964 0.102
H20 -1.434 -6.290 -1.529
H21 -2.902 -2.841 -4.342
H22 0.679 -0.349 -6.068
H23 4.499 -3.052 -3.117
H24 6.518 1.023 -3.365
H25 3.887 2.816 -3.830
H26 5.187 -0.712 0.479
H27 0.070 3.334 -2.278
H28 -3.219 5.194 0.392
H29 -0.485 1.704 6.732
H30 2.958 -0.194 4.300

Forces:
C1 0.1012 -0.0101 0.0572
C2 -0.0137 0.0792 0.0554
C3 0.0478 0.0660 -0.0994
C4 -0.0843 -0.0793 0.0696
C5 -0.0421 -0.1593 -0.0870
C6 0.0614 0.0732 0.0323
C7 0.0585 -0.0145 0.1271
C8 -0.0396 0.0668 -0.0645
C9 -0.0508 0.0330 0.0406
C10 0.0734 -0.1020 0.0845
C11 0.0772 -0.0189 -0.0944
C12 -0.0815 0.0495 0.0323
N13 0.0483 -0.0309 -0.0150
C14 -0.2475 0.1270 0.2052
C15 0.2495 -0.1643 -0.0602
H16 -0.0063 -0.0113 -0.0026
H17 -0.0528 -0.0101 -0.0283
H18 -0.0113 0.0195 -0.0336
H19 -0.0132 -0.0210 -0.0059
H20 0.0020 -0.0541 -0.0081
H21 0.0099 -0.0004 0.0078
H22 -0.0074 0.0056 -0.0102
H23 -0.0213 0.0362 -0.0026
H24 0.0456 0.0010 -0.0111
H25 -0.0249 0.0229 -0.0246
H26 -0.0152 0.0188 -0.0283
H27 0.0052 0.0028 -0.0312
H28 -0.0691 0.0652 -0.0521
H29 0.0230 -0.0155 -0.0324
H30 -0.0221 0.0250 -0.0205